Computed effects of one substituent (gas phase, 298.15 K, machine-learned potential, ±0.5 kcal/mol):

Bond dissociation enthalpy

| substituent | molecule | product | bond dissociation enthalpy (kcal/mol) |
| --- | --- | --- | --- |
| ethynyl | C#CCNC(=O)c1cccc(C(=O)OC)c1 | C#CC[NH] + COC(=O)c1cccc([C]=O)c1 | 96.9 |
| aminomethyl | COC(=O)c1cccc(C(=O)NCCN)c1 | COC(=O)c1cccc([C]=O)c1 + [NH]CCN | 97.7 |
| methylsulfonyl | COC(=O)c1cccc(C(=O)NCS(C)(=O)=O)c1 | COC(=O)c1cccc([C]=O)c1 + CS(=O)(=O)C[NH] | 98.2 |
| bromo | COC(=O)c1cccc(C(=O)NCBr)c1 | COC(=O)c1cccc([C]=O)c1 + [NH]CBr | 96.4 |
| ethyl | CCCNC(=O)c1cccc(C(=O)OC)c1 | CCC[NH] + COC(=O)c1cccc([C]=O)c1 | 97.1 |

Proton affinity

| substituent | molecule | product | proton affinity (kcal/mol) |
| --- | --- | --- | --- |
| hydroxymethyl | NCCOC(=O)C(N)CO | NCCOC(=O)C([NH3+])CO | 228.5 |
| ethyl | CCC(N)C(=O)OCCN | CCC([NH3+])C(=O)OCCN | 228.0 |
| dimethylamino | CN(C)C(N)C(=O)OCCN | CN(C)C([NH3+])C(=O)OCCN | 227.5 |
| mercapto | NCCOC(=O)C(N)S | NCCOC(=O)C([NH3+])S | 221.5 |
| carbamoyl | NCCOC(=O)C(N)C(N)=O | NCCOC(=O)C([NH3+])C(N)=O | 227.2 |

| substituent | molecule | product | proton affinity (kcal/mol) |
| --- | --- | --- | --- |
| methyl | CCOC(=O)C(N)C(=O)OC | CCOC(=O)C([NH3+])C(=O)OC | 221.8 |
| methoxycarbonyl | COC(=O)COC(=O)C(N)C(=O)OC | COC(=O)COC(=O)C([NH3+])C(=O)OC | 225.5 |
| formyl | COC(=O)C(N)C(=O)OCC=O | COC(=O)C([NH3+])C(=O)OCC=O | 222.2 |
| phenyl | COC(=O)C(N)C(=O)OCc1ccccc1 | COC(=O)C([NH3+])C(=O)OCc1ccccc1 | 223.7 |
| chloro | COC(=O)C(N)C(=O)OCCl | COC(=O)C([NH3+])C(=O)OCCl | 217.2 |